## Calculated isomers (isolated molecules, 298.15 K)

### C9H11NO2 (±0.02 eV)

isomer	relative enthalpy (eV)
C=C(C)C(=O)CCC(=O)CC#N	0.000
C#CN1CC[C@@H](C(C)=O)CC1=O	0.957

### C8H11NOS (±0.02 eV)

isomer	relative enthalpy (eV)
OCCc1c[nH]c2c1SCC2	0.000
CO[C@@H](C)Sc1ccccn1	0.084

### C5H5F3O3 (±0.009 eV)

isomer	relative enthalpy (eV)
O=C(O)/C=C\[C@@H](O)C(F)(F)F	0.013
O=C(O)/C=C/[C@@H](O)C(F)(F)F	0.000